**Conformers of CN[C@@H]1C[C@@]2([C@@H](O)SC)CC[C@@]2(S(C)(=O)=O)[C@@H](Br)[C@H]1S(C)(=O)=O (calculated, isolated molecules, atoms numbered as in the SMILES, hydrogens last, from a machine-learned potential, ±0.1 kcal/mol)**

conformer: shape | energy above the lowest (kcal/mol)
- 1: C1-N2-C3-C4 -115°; C4-C5-C6-O7 -59°; C5-C6-O7-H32 -97°; C5-C6-S8-C9 173°; C11-C12-S13-C14 59°; hydrogen bond O7-H···O16 2.00 Å | 0.00
- 2: C1-N2-C3-C4 -56°; C4-C5-C6-O7 -60°; C5-C6-O7-H32 -98°; C5-C6-S8-C9 172°; C11-C12-S13-C14 60°; hydrogen bond O7-H···O16 2.02 Å | 0.92
- 3: C1-N2-C3-C4 -90°; C4-C5-C6-O7 -59°; C5-C6-O7-H32 -102°; C5-C6-S8-C9 -93°; C11-C12-S13-C14 59°; hydrogen bond N2-H···O22 2.13 Å; hydrogen bond O7-H···O15 2.01 Å | 4.66
- 4: C1-N2-C3-C4 -83°; C4-C5-C6-O7 -61°; C5-C6-O7-H32 174°; C5-C6-S8-C9 104°; C11-C12-S13-C14 68°; hydrogen bond N2-H···O23 2.19 Å | 4.70
- 5: C1-N2-C3-C4 59°; C4-C5-C6-O7 -61°; C5-C6-O7-H32 94°; C5-C6-S8-C9 163°; C11-C12-S13-C14 -170° | 6.23